Bond strengths of CC(CCc1ccccc1)OO, computed (isolated molecules, 298.15 K, some bonds left out, ±0.5 kcal/mol)

bond	radicals formed	bond dissociation enthalpy (kcal/mol)
O-O	CC([O])CCc1ccccc1 + [OH]	45.3
C-O	C[CH]CCc1ccccc1 + [O]O	72.4
C-C	[CH2]C(C)OO + [CH2]c1ccccc1	79.1
O-H	CC(CCc1ccccc1)O[O] + [H]	84.9
C-H	CC(C[CH]c1ccccc1)OO + [H]	89.1
C-H	CC([CH]Cc1ccccc1)OO + [H]	98.8
C-H	[CH2]C(CCc1ccccc1)OO + [H]	102.7
C-C	[CH2]CC(C)OO + [c]1ccccc1	103.6
C-H	CC(CCc1[c]cccc1)OO + [H]	112.4
C-H	CC(CCc1c[c]ccc1)OO + [H]	112.7
C-H	CC(CCc1cc[c]cc1)OO + [H]	113.1